Heats of reaction, calculated (isolated molecules, 298.15 K, ±0.7 kcal/mol):

| reaction | heat of reaction (kcal/mol) |
| --- | --- |
| CC1CC(=O)NC1=O + ClCl (chlorine) ⇌ CC1(Cl)CC(=O)NC1=O + Cl (hydrogen chloride) | -27.7 |
| CCC1C(=O)NC(=O)C1C(F)F + ClCl (chlorine) ⇌ CCC1C(=O)NC(=O)C1(Cl)C(F)F + Cl (hydrogen chloride) | -23.7 |
| CCC1C(=O)NC(=O)C1C(N)=O + C (methane) ⇌ CCC1C(=O)NC(=O)C1C + NC=O (formamide) | 10.0 |